**Computed effects of one substituent (isolated molecules, 298.15 K, ±0.5 kcal/mol)**

Bond dissociation enthalpy

| substituent | molecule | product | bond dissociation enthalpy (kcal/mol) |
| --- | --- | --- | --- |
| methylsulfonyl | COC(=O)C(C)CCS(C)(=O)=O | COC(=O)C(C)[CH]CS(C)(=O)=O + [H] | 97.3 |
| carbamoyl | COC(=O)C(C)CCC(N)=O | COC(=O)C(C)[CH]CC(N)=O + [H] | 99.3 |
| methyl | CCCC(C)C(=O)OC | CC[CH]C(C)C(=O)OC + [H] | 100.2 |
| methoxycarbonyl | COC(=O)CCC(C)C(=O)OC | COC(=O)C[CH]C(C)C(=O)OC + [H] | 100.3 |
| chloro | COC(=O)C(C)CCCl | COC(=O)C(C)[CH]CCl + [H] | 100.3 |
| methoxy | COCCC(C)C(=O)OC | COC[CH]C(C)C(=O)OC + [H] | 100.7 |
| ethynyl | C#CCCC(C)C(=O)OC | C#CC[CH]C(C)C(=O)OC + [H] | 101.0 |
| fluoro | COC(=O)C(C)CCF | COC(=O)C(C)[CH]CF + [H] | 101.3 |

| substituent | molecule | product | bond dissociation enthalpy (kcal/mol) |
| --- | --- | --- | --- |
| nitro | CN(C)C(O)C(=O)OC[N+](=O)[O-] | CN(C)[CH]C(=O)OC[N+](=O)[O-] + [OH] | 78.1 |
| cyano | CN(C)C(O)C(=O)OCC#N | CN(C)[CH]C(=O)OCC#N + [OH] | 78.7 |
| acetoxy | CC(=O)OCOC(=O)C(O)N(C)C | CC(=O)OCOC(=O)[CH]N(C)C + [OH] | 78.9 |
| chloro | CN(C)C(O)C(=O)OCCl | CN(C)[CH]C(=O)OCCl + [OH] | 79.3 |
| isopropyl | CC(C)COC(=O)C(O)N(C)C | CC(C)COC(=O)[CH]N(C)C + [OH] | 81.7 |
| vinyl | C=CCOC(=O)C(O)N(C)C | C=CCOC(=O)[CH]N(C)C + [OH] | 81.9 |
| tert-butyl | CN(C)C(O)C(=O)OCC(C)(C)C | CN(C)[CH]C(=O)OCC(C)(C)C + [OH] | 82.0 |
| ethyl | CCCOC(=O)C(O)N(C)C | CCCOC(=O)[CH]N(C)C + [OH] | 82.1 |

Proton affinity

| substituent | molecule | product | proton affinity (kcal/mol) |
| --- | --- | --- | --- |
| formyl | CS(=O)(=O)c1nccc(C=O)n1 | CS(=O)(=O)c1nc(C=O)cc[nH+]1 | 205.2 |
| fluoro | CS(=O)(=O)c1nccc(F)n1 | CS(=O)(=O)c1nc(F)cc[nH+]1 | 206.2 |
| H | CS(=O)(=O)c1ncccn1 | CS(=O)(=O)c1nccc[nH+]1 | 209.8 |
| silyl | CS(=O)(=O)c1nccc([SiH3])n1 | CS(=O)(=O)c1nc([SiH3])cc[nH+]1 | 212.3 |
| hydroxymethyl | CS(=O)(=O)c1nccc(CO)n1 | CS(=O)(=O)c1nc(CO)cc[nH+]1 | 214.2 |
| tert-butyl | CC(C)(C)c1ccnc(S(C)(=O)=O)n1 | CC(C)(C)c1cc[nH+]c(S(C)(=O)=O)n1 | 216.2 |
| benzyl | CS(=O)(=O)c1nccc(Cc2ccccc2)n1 | CS(=O)(=O)c1nc(Cc2ccccc2)cc[nH+]1 | 217.0 |
| cyclopropyl | CS(=O)(=O)c1nccc(C2CC2)n1 | CS(=O)(=O)c1nc(C2CC2)cc[nH+]1 | 217.7 |